## Calculated conformers (isolated molecules, atoms numbered as in the SMILES, hydrogens last, ±0.4 kJ/mol)

### N/C=C/C=N\C(N)=O

conformer: shape, energy above the lowest (kJ/mol)
1: H9-N1-C2-C3 -161°; C2-C3-C4-N5 178°; C4-N5-C6-N7 -140°; N5-C6-N7-H14 -14°, 0.0
2: H9-N1-C2-C3 12°; C2-C3-C4-N5 -21°; C4-N5-C6-N7 -110°; N5-C6-N7-H14 -164°, 14.8
3: H9-N1-C2-C3 -15°; C2-C3-C4-N5 -23°; C4-N5-C6-N7 -110°; N5-C6-N7-H14 -15°, 15.6

### N/C=C\C=N/C(N)=O

1: H9-N1-C2-C3 -176°; C2-C3-C4-N5 -29°; C4-N5-C6-N7 -93°; N5-C6-N7-H14 -164°; hydrogen bond N1-H···O8 1.83 Å, 0.0
2: H9-N1-C2-C3 -160°; C2-C3-C4-N5 -176°; C4-N5-C6-N7 128°; N5-C6-N7-H14 15°, 1.8
3: H9-N1-C2-C3 176°; C2-C3-C4-N5 -27°; C4-N5-C6-N7 120°; N5-C6-N7-H14 159°, 8.3

### N/C=C\C=N/C1CC1

1: H9-N1-C2-C3 -160°; C2-C3-C4-N5 174°; C4-N5-C6-C7 143°, 0.0
2: H9-N1-C2-C3 14°; C2-C3-C4-N5 50°; C4-N5-C6-C7 154°, 1.8
3: H9-N1-C2-C3 -21°; C2-C3-C4-N5 51°; C4-N5-C6-C7 158°, 2.6

### N/C=C\C=N\C1CC1

1: H9-N1-C2-C3 173°; C2-C3-C4-N5 1°; C4-N5-C6-C7 146°; hydrogen bond N1-H···N5 1.99 Å, 0.0
2: H9-N1-C2-C3 -4°; C2-C3-C4-N5 -1°; C4-N5-C6-C7 -43°; hydrogen bond N1-H···N5 1.97 Å, 13.1
3: H9-N1-C2-C3 21°; C2-C3-C4-N5 -179°; C4-N5-C6-C7 146°, 23.3
4: H9-N1-C2-C3 21°; C2-C3-C4-N5 -179°; C4-N5-C6-C7 -33°, 37.7

### N/C=C/C=N/[C@H]1CO1

1: H9-N1-C2-C3 17°; C2-C3-C4-N5 180°; C4-N5-C6-C7 -78°, 0.0
2: H9-N1-C2-C3 -157°; C2-C3-C4-N5 -180°; C4-N5-C6-C7 153°, 5.3
3: H9-N1-C2-C3 16°; C2-C3-C4-N5 -3°; C4-N5-C6-C7 -78°, 9.3

### N/C=C\C=N\[C@H]1CO1

1: H9-N1-C2-C3 -178°; C2-C3-C4-N5 0°; C4-N5-C6-C7 -77°; hydrogen bond N1-H···N5 1.99 Å, 0.0
2: H9-N1-C2-C3 -176°; C2-C3-C4-N5 -2°; C4-N5-C6-C7 152°; hydrogen bond N1-H···N5 1.97 Å, 1.3
3: H9-N1-C2-C3 157°; C2-C3-C4-N5 179°; C4-N5-C6-C7 -78°, 22.2
4: H9-N1-C2-C3 19°; C2-C3-C4-N5 -180°; C4-N5-C6-C7 155°, 29.2